Conformers (calculated, isolated molecules, atoms numbered as in the SMILES, hydrogens last, machine-learned potential, ±0.1 kcal/mol)

COC(=O)C(=O)CC(=O)C(=O)OC

conformer,shape,energy above the lowest (kcal/mol)
1,C1-O2-C3-O4 -1°; O2-C3-C5-O6 3°; C3-C5-C7-C8 40°; C5-C7-C8-O9 -145°; C7-C8-C10-O11 -2°,0.00
2,C1-O2-C3-O4 1°; O2-C3-C5-O6 -16°; C3-C5-C7-C8 -63°; C5-C7-C8-O9 -12°; C7-C8-C10-O11 3°,0.77
3,C1-O2-C3-O4 -1°; O2-C3-C5-O6 19°; C3-C5-C7-C8 64°; C5-C7-C8-O9 8°; C7-C8-C10-O11 178°,2.21
4,C1-O2-C3-O4 0°; O2-C3-C5-O6 -1°; C3-C5-C7-C8 177°; C5-C7-C8-O9 118°; C7-C8-C10-O11 164°,2.41

COC(=O)C(=O)CC(=O)C=O

conformer,shape,energy above the lowest (kcal/mol)
1,C1-O2-C3-O4 0°; O2-C3-C5-O6 -2°; C3-C5-C7-C8 49°; C5-C7-C8-O9 58°; C7-C8-C10-O11 -11°,0.00
2,C1-O2-C3-O4 -1°; O2-C3-C5-O6 2°; C3-C5-C7-C8 41°; C5-C7-C8-O9 -145°; C7-C8-C10-O11 -1°,0.08
3,C1-O2-C3-O4 -1°; O2-C3-C5-O6 15°; C3-C5-C7-C8 63°; C5-C7-C8-O9 13°; C7-C8-C10-O11 1°,0.45
4,C1-O2-C3-O4 -1°; O2-C3-C5-O6 2°; C3-C5-C7-C8 169°; C5-C7-C8-O9 115°; C7-C8-C10-O11 -9°,0.65

COC(=O)C(=O)CC(=O)CCO

conformer,shape,energy above the lowest (kcal/mol)
1,C1-O2-C3-O4 -1°; O2-C3-C5-O6 18°; C3-C5-C7-C8 57°; C5-C7-C8-O9 21°; C7-C8-C10-C11 91°; hydrogen bond O12-H···O4 1.96 Å,0.00
2,C1-O2-C3-O4 -1°; O2-C3-C5-O6 17°; C3-C5-C7-C8 60°; C5-C7-C8-O9 20°; C7-C8-C10-C11 -177°; hydrogen bond O12-H···O9 2.22 Å,1.01
3,C1-O2-C3-O4 1°; O2-C3-C5-O6 -16°; C3-C5-C7-C8 -61°; C5-C7-C8-O9 -18°; C7-C8-C10-C11 170°; hydrogen bond O12-H···O9 2.17 Å,1.15
4,C1-O2-C3-O4 0°; O2-C3-C5-O6 -3°; C3-C5-C7-C8 -175°; C5-C7-C8-O9 102°; C7-C8-C10-C11 173°; hydrogen bond O12-H···O9 2.17 Å,2.18

COC(=O)C(=O)CC(=O)Cl

conformer,shape,energy above the lowest (kcal/mol)
1,C1-O2-C3-O4 -1°; O2-C3-C5-O6 20°; C3-C5-C7-C8 64°; C5-C7-C8-O9 5°,0.00
2,C1-O2-C3-O4 -1°; O2-C3-C5-O6 9°; C3-C5-C7-C8 51°; C5-C7-C8-O9 -143°,0.52
3,C1-O2-C3-O4 0°; O2-C3-C5-O6 1°; C3-C5-C7-C8 -173°; C5-C7-C8-O9 -103°,0.96
4,C1-O2-C3-O4 3°; O2-C3-C5-O6 -160°; C3-C5-C7-C8 60°; C5-C7-C8-O9 2°,1.47

COC(=O)C(=O)CC(=O)OC(C)=O

conformer,shape,energy above the lowest (kcal/mol)
1,C1-O2-C3-O4 1°; O2-C3-C5-O6 -13°; C3-C5-C7-C8 -52°; C5-C7-C8-O9 -33°; C7-C8-O10-C11 -175°,0.00
2,C1-O2-C3-O4 -1°; O2-C3-C5-O6 16°; C3-C5-C7-C8 59°; C5-C7-C8-O9 26°; C7-C8-O10-C11 -30°,0.36
3,C1-O2-C3-O4 -1°; O2-C3-C5-O6 18°; C3-C5-C7-C8 57°; C5-C7-C8-O9 27°; C7-C8-O10-C11 -30°,0.37
4,C1-O2-C3-O4 2°; O2-C3-C5-O6 -28°; C3-C5-C7-C8 -69°; C5-C7-C8-O9 12°; C7-C8-O10-C11 -27°,0.92
5,C1-O2-C3-O4 -2°; O2-C3-C5-O6 26°; C3-C5-C7-C8 72°; C5-C7-C8-O9 173°; C7-C8-O10-C11 176°,1.36

COC(=O)C(=O)CC(=O)Oc1ccccc1

conformer,shape,energy above the lowest (kcal/mol)
1,C1-O2-C3-O4 1°; O2-C3-C5-O6 -12°; C3-C5-C7-C8 -53°; C5-C7-C8-O9 153°; C7-C8-O10-C11 174°,0.00
2,C1-O2-C3-O4 -1°; O2-C3-C5-O6 22°; C3-C5-C7-C8 58°; C5-C7-C8-O9 17°; C7-C8-O10-C11 180°,0.00
3,C1-O2-C3-O4 0°; O2-C3-C5-O6 16°; C3-C5-C7-C8 51°; C5-C7-C8-O9 -153°; C7-C8-O10-C11 -173°,0.03
4,C1-O2-C3-O4 -1°; O2-C3-C5-O6 22°; C3-C5-C7-C8 57°; C5-C7-C8-O9 17°; C7-C8-O10-C11 179°,0.03
5,C1-O2-C3-O4 -1°; O2-C3-C5-O6 24°; C3-C5-C7-C8 60°; C5-C7-C8-O9 14°; C7-C8-O10-C11 -179°,0.23